Reaction enthalpies from bond strengths (calculated, isolated molecules, 298.15 K, bond dissociation enthalpies in kcal/mol, from a machine-learned potential, ±0.5 kcal/mol)

C=CC=C(C#N)C(=O)N(C)C + hydrogen sulfide (S) → CN(C)C(=O)S + C=CC=CC#N: ΔH 1.4 kcal/mol
  broken: C-C in C=CC=C(C#N)C(=O)N(C)C 91.8, S-H in hydrogen sulfide (S) 90.9
  formed: C-S in CN(C)C(=O)S 73.6, C-H in C=CC=CC#N 107.7

c1ccc(COCOCc2ccncc2)cc1 + hydrogen peroxide (OO) → OOCc1ccccc1 + OCOCc1ccncc1: ΔH -2.4 kcal/mol
  broken: O-C in c1ccc(COCOCc2ccncc2)cc1 90.3, O-O in hydrogen peroxide (OO) 50.1
  formed: O-O in OOCc1ccccc1 44.7, C-O in OCOCc1ccncc1 98.1

CCNCC#N + ammonia (N) → N#CN + CCNC: ΔH 10.1 kcal/mol
  broken: C-C in CCNCC#N 112.2, N-H in ammonia (N) 107.2
  formed: C-N in N#CN 116.9, C-H in CCNC 92.4